**Calculated conformers of C[Si](C)(C)CC(=O)O/N=C\Cl (gas phase, atoms numbered as in the SMILES, hydrogens last, machine-learned potential, ±0.4 kJ/mol)**

| conformer | shape | relative energy (kJ/mol) |
| --- | --- | --- |
| 1 | C1-Si2-C5-C6 69°; Si2-C5-C6-O7 -83°; C5-C6-O8-N9 -174°; C6-O8-N9-C10 177° | 0.0 |
| 2 | C1-Si2-C5-C6 -62°; Si2-C5-C6-O7 86°; C5-C6-O8-N9 176°; C6-O8-N9-C10 -177° | 0.1 |
| 3 | C1-Si2-C5-C6 -168°; Si2-C5-C6-O7 94°; C5-C6-O8-N9 179°; C6-O8-N9-C10 -175° | 0.6 |
| 4 | C1-Si2-C5-C6 -61°; Si2-C5-C6-O7 84°; C5-C6-O8-N9 -5°; C6-O8-N9-C10 179° | 4.4 |
| 5 | C1-Si2-C5-C6 61°; Si2-C5-C6-O7 1°; C5-C6-O8-N9 180°; C6-O8-N9-C10 179° | 9.5 |